# Binding of pairs of molecules, computed (gas phase, best geometry found, against the relaxed molecules far apart, ±0.4 kJ/mol)

pair	energy gained on contact (kJ/mol)
C#CCCO with O=c1cc[nH]c(=O)[nH]1 (uracil)	31

23
C#CCCO and O=c1cc[nH]c(=O)[nH]1, energy gained on contact 31 kJ/mol
C -1.95 -0.11 1.88
C -2.49 0.29 0.88
C -3.06 0.80 -0.36
C -2.32 2.05 -0.83
O -0.92 1.82 -0.95
H -1.44 -0.50 2.73
H -2.98 0.03 -1.13
H -4.11 1.03 -0.23
H -2.67 2.34 -1.81
H -2.51 2.88 -0.14
H -0.53 1.91 -0.08
O 4.60 -1.81 -0.34
C 3.44 -1.44 -0.24
C 2.65 -0.82 -1.28
C 1.38 -0.47 -1.02
N 0.80 -0.67 0.20
C 1.46 -1.24 1.27
O 0.95 -1.41 2.35
N 2.76 -1.60 0.98
H 3.10 -0.66 -2.24
H 0.73 0.01 -1.75
H -0.16 -0.42 0.37
H 3.28 -2.02 1.73